Relaxed molecules, calculated positions (Å). Atoms in no particular order

Positions:
H1 4.04 -1.57 -0.42
H2 5.47 1.53 -1.56
H3 -3.65 2.22 1.59
H4 1.12 2.40 -0.17
H5 -1.97 -0.09 -1.66
H6 3.33 2.57 -1.23
O7 -3.44 1.32 1.88
C8 3.01 1.63 -0.81
H9 5.75 -0.08 -1.25
C10 2.15 -0.78 0.24
H11 -0.17 0.97 1.74
H12 -3.67 -1.42 -0.96
H13 -2.70 -1.02 1.90
N14 5.08 0.60 -1.55
C15 -1.25 -0.49 -0.95
H16 -4.39 -1.30 1.53
C17 3.85 0.52 -0.89
H18 -3.29 -2.79 0.09
C19 -0.04 0.23 0.95
O20 -1.10 0.50 0.03
C21 -3.07 -1.75 -0.10
C22 1.76 1.53 -0.21
O23 -1.69 -1.71 -0.43
C24 3.41 -0.70 -0.36
C25 -3.68 0.53 0.81
O26 -4.10 0.96 -0.23
H27 -0.29 -0.71 -1.43
C28 1.32 0.32 0.32
C29 -3.45 -0.92 1.12
H30 -0.18 -0.76 1.40
H31 1.82 -1.74 0.64

SMILES: Nc1ccc(COCOCCC(=O)O)cc1


Positions:
C1 0.61 -1.05 1.56
C2 -0.01 -1.05 -2.01
C3 -0.78 0.67 -0.36
C4 -0.99 -0.34 -1.46
H5 1.16 1.47 -0.44
N6 1.37 -1.80 2.52
H7 -0.38 -1.45 1.40
F8 -2.54 1.96 -1.26
F9 -0.52 2.58 -1.72
O10 0.81 -2.77 3.02
O11 2.51 -1.44 2.79
N12 0.58 0.84 0.07
H13 1.02 -0.93 -1.70
H14 -2.02 -0.49 -1.77
H15 -0.22 -1.77 -2.78
C16 -1.30 2.04 -0.78
C17 1.18 0.01 0.96
F18 -1.32 2.89 0.25
H19 -1.38 0.39 0.51
H20 2.21 0.24 1.21

SMILES: C=C[C@@H](N/C=C/[N+](=O)[O-])C(F)(F)F


Positions:
H1 -1.51 -0.17 -0.85
H2 2.16 1.26 0.33
H3 1.32 -0.57 1.73
F4 2.40 0.90 -3.39
C5 0.01 -1.34 0.18
C6 -0.03 1.12 0.11
C7 2.33 1.24 -2.11
H8 -0.28 1.86 -0.65
F9 1.77 2.46 -2.03
H10 -0.11 1.59 1.09
C11 -3.13 -1.03 1.05
O12 1.65 0.31 -1.45
H13 2.20 -1.37 0.42
C14 -1.91 -0.16 1.24
H15 -3.64 -1.18 1.99
H16 -2.86 -1.99 0.61
C17 1.34 -0.75 0.65
C18 1.39 0.59 -0.05
O19 -1.71 0.43 2.28
H20 -0.36 -2.11 0.86
H21 0.14 -1.80 -0.80
C22 -0.94 -0.12 0.08
F23 3.59 1.38 -1.66
H24 -3.80 -0.53 0.35

SMILES: CC(=O)[C@@H]1CC[C@@H](OC(F)(F)F)C1


Positions:
H1 -2.30 -0.04 0.04
N2 -0.18 1.58 0.55
C3 -1.35 -0.52 0.30
H4 1.25 2.54 -1.64
H5 -1.04 -1.80 -1.39
H6 -0.81 1.69 1.32
H7 2.29 3.56 -0.60
C8 -1.26 -1.90 -0.33
O9 0.45 0.18 -1.14
C10 -0.21 -2.78 0.34
H11 1.23 -1.70 -0.38
O12 0.55 3.60 1.18
H13 -0.13 -3.73 -0.21
C14 -0.26 0.41 -0.18
H15 -2.23 -2.40 -0.25
H16 -1.31 -0.58 1.39
O17 1.05 -2.15 0.45
C18 0.68 2.68 0.41
H19 -0.52 -3.02 1.36
C20 1.72 2.64 -0.67
H21 2.36 1.77 -0.54

SMILES: CC(=O)NC(=O)CCCO


Positions:
H1 2.14 -1.57 -0.30
Si2 2.65 -1.39 1.07
C3 -1.27 0.85 -2.92
C4 1.25 -1.70 2.29
C5 -0.33 1.60 -0.40
H6 0.93 2.99 -1.48
H7 -2.73 -0.62 0.52
H8 3.74 -2.36 1.31
F9 0.19 2.42 -3.88
C10 0.18 2.22 -1.54
H11 3.17 -0.01 1.23
C12 -1.80 -0.10 0.73
H13 -2.52 -0.53 -1.87
H14 -1.97 0.61 1.53
H15 0.03 1.89 0.57
H16 -0.68 -1.90 0.69
H17 0.89 -2.72 2.16
C18 -1.76 0.24 -1.77
H19 -1.61 0.58 -3.91
C20 0.15 -0.69 2.09
N21 -0.84 -1.07 1.24
C22 -1.30 0.60 -0.51
C23 -0.30 1.83 -2.78
O24 0.17 0.41 2.63
H25 1.64 -1.58 3.30

SMILES: O=C(C[SiH3])NCc1ccc(F)cc1


Positions:
H1 2.73 0.94 -0.82
C2 -1.08 -1.75 0.02
C3 -0.47 -2.19 1.27
H4 0.27 2.47 -1.53
Cl5 -2.82 -0.04 1.25
H6 0.04 0.36 1.35
C7 -0.37 0.66 0.39
H8 -0.76 1.69 0.50
C9 0.36 1.40 -1.78
H10 -1.94 -2.37 -0.21
H11 0.48 -2.87 3.22
H12 1.93 2.06 0.30
H13 -0.35 -1.85 -0.78
C14 -1.51 -0.28 0.05
C15 0.04 -2.55 2.31
N16 0.68 0.59 -0.61
H17 -1.95 -0.03 -0.91
H18 2.22 0.38 0.78
H19 -0.59 1.08 -2.21
H20 1.13 1.28 -2.53
C21 1.96 1.02 -0.06

SMILES: C#CC[C@@H](Cl)CN(C)C